Bonds broken and formed (computed, isolated molecules, 298.15 K, bond dissociation enthalpies in kJ/mol, from a machine-learned potential, ±2 kJ/mol)

CN(C)CC(O)CO + C → COC(CO)CN(C)C + [H][H]: ΔH 108 kJ/mol
  broken: O-H in CN(C)CC(O)CO 447, C-H in C 438
  formed: O-C in COC(CO)CN(C)C 342, H-H in [H][H] 435

COC(O)C(C)O + F → COC(O)F + CCO: ΔH 31 kJ/mol
  broken: C-C in COC(O)C(C)O 371, F-H in F 570
  formed: C-F in COC(O)F 514, C-H in CCO 396

CS(=O)(=O)CC(O)CO + OO → O + CS(=O)(=O)C(O)C(O)CO: ΔH -268 kJ/mol
  broken: H-C in CS(=O)(=O)CC(O)CO 421, O-O in OO 210
  formed: H-O in O 496, C-O in CS(=O)(=O)C(O)C(O)CO 403

N#CCC(O)C(O)C=O + ClCl → O=CCl + N#CCC(O)C(O)Cl: ΔH -116 kJ/mol
  broken: C-C in N#CCC(O)C(O)C=O 342, Cl-Cl in ClCl 242
  formed: C-Cl in O=CCl 347, C-Cl in N#CCC(O)C(O)Cl 353